# Calculated isomers of C8H15B2N3O5 (isolated molecules, 298.15 K, ±1.2 kJ/mol)

isomer	relative enthalpy (kJ/mol)
OB(O)O[C@@H](c1cncn1B(O)O)[C@H]1CCNC1	0
OB(O)O[C@@H](c1cncn1B(O)O)[C@@H]1CCNC1	35